Calculated bond dissociation enthalpies of COC(=O)CCCC(N)=O (gas phase, 298.15 K, machine-learned potential, ±0.5 kcal/mol)

bond	radicals formed	bond dissociation enthalpy (kcal/mol)
N-H	COC(=O)CCCC([NH])=O + hydrogen atom, [H]	113.2
C-O	methoxy radical, C[O] + NC(=O)CCC[C]=O	101.2
C-N	COC(=O)CCC[C]=O + amino radical, [NH2]	99.8
C-H	[CH2]OC(=O)CCCC(N)=O + hydrogen atom, [H]	99.7
C-H	COC(=O)C[CH]CC(N)=O + hydrogen atom, [H]	99.4
C-C	CO[C]=O + [CH2]CCC(N)=O	96.0
C-H	COC(=O)CC[CH]C(N)=O + hydrogen atom, [H]	95.4
C-H	COC(=O)[CH]CCC(N)=O + hydrogen atom, [H]	95.3
C-C	[CH2]CCC(=O)OC + N[C]=O	89.6
C-O	methyl radical, [CH3] + NC(=O)CCCC([O])=O	88.5
C-C	[CH2]CC(=O)OC + [CH2]C(N)=O	88.4
C-C	[CH2]C(=O)OC + [CH2]CC(N)=O	88.2